# Computed acidities of C#CCN(C)C(=O)CC=C (isolated molecules, 298.15 K, machine-learned potential, ±2 kJ/mol)

ion formed	atom	deprotonation enthalpy (kJ/mol)
C#CCN(C)C(=O)[CH-]C=C	C	1488.3
[C-]#CCN(C)C(=O)CC=C	C	1540.4